Calculated reaction enthalpies from bond strengths (gas phase, 298.15 K, bond dissociation enthalpies in kJ/mol, ±2 kJ/mol)

CC(C)S + CCl (chloromethane) → CSC(C)C + Cl (hydrogen chloride); broken S-H in CC(C)S 367, C-Cl in CCl (chloromethane) 350; formed S-C in CSC(C)C 309, H-Cl in Cl (hydrogen chloride) 431; ΔH 717 - 740 = -23 kJ/mol

CC(C=O)CC(C)(C)C + ClCl (chlorine) → CC(C)(C)Cl + CC(C=O)CCl; broken C-C in CC(C=O)CC(C)(C)C 357, Cl-Cl in ClCl (chlorine) 242; formed C-Cl in CC(C)(C)Cl 357, C-Cl in CC(C=O)CCl 354; ΔH 599 - 711 = -112 kJ/mol

CC(C=O)CCc1ccccc1 + Br (hydrogen bromide) → CC(C=O)CCBr + c1ccccc1 (benzene); broken C-C in CC(C=O)CCc1ccccc1 433, Br-H in Br (hydrogen bromide) 365; formed C-Br in CC(C=O)CCBr 302, C-H in c1ccccc1 (benzene) 471; ΔH 798 - 773 = 25 kJ/mol